Calculated enthalpies of isomers (gas phase, 298.15 K)

**C9H19NO2S2 (±3 kJ/mol)**

isomer                                     ΔH relative to the lowest isomer listed (kJ/mol)
CCO[C@@H]1CCC[C@@H](OCN)S[C@H]1S           0
CO[C@@H]1CC[C@H](SC)[C@@H](CO)[C@@H](S)N1  3
CC[C@@H](N)[C@]1(SC)C[C@H](S(C)(=O)=O)C1   9

**C13H17N (±3 kJ/mol)**

isomer                        ΔH relative to the lowest isomer listed (kJ/mol)
Cc1ccc([C@@H](C#N)CC(C)C)cc1  0
C=C(C)/C(Cc1ccc(C)cc1)=N/C    90
C=C(C)/C(CCc1ccccc1)=N/C      96
C=CCC/C(Cc1ccccc1)=N\C        117
C/N=C(\Cc1ccc(C)cc1)C1CC1     130

**C5H12B2O4S (±0.9 kJ/mol)**

isomer                          ΔH relative to the lowest isomer listed (kJ/mol)
OB(O)[C@@H]1CSC[C@@H](B(O)O)C1  0
OB(O)[C@@H]1CSC[C@H](B(O)O)C1   25

**C12H17N5O3 (±1.3 kJ/mol)**

isomer                                     ΔH relative to the lowest isomer listed (kJ/mol)
O=C(N[C@@H]1Cc2cnnc(NO)c2CO1)[C@@H]1CCNC1  0
O=C(N[C@@H]1Cc2cnnc(NO)c2CO1)[C@H]1CCNC1   7

**C16H19N5O (±1.3 kJ/mol)**

isomer                                     ΔH relative to the lowest isomer listed (kJ/mol)
CC(=O)Nc1cccc2ncc(/N=C/[C@@H]3CCCCN3)nc12  0
CC(=O)Nc1cccc2ncc(/N=C\[C@@H]3CCCCN3)nc12  4

**C14H19NO2 (±1.1 kJ/mol)**

isomer                                ΔH relative to the lowest isomer listed (kJ/mol)
COC(=O)[C@@H]1CCC[C@@H](Cc2ccccc2)N1  0
COC(=O)[C@@H]1CCC[C@H](Cc2ccccc2)N1   0

**C3H4N2O4 (±0.8 kJ/mol)**

isomer                    ΔH relative to the lowest isomer listed (kJ/mol)
CC(=O)O/N=C/[N+](=O)[O-]  0
CC(=O)O/N=C\[N+](=O)[O-]  7

**C15H19NOS (±1.2 kJ/mol)**

isomer                            ΔH relative to the lowest isomer listed (kJ/mol)
CC(=O)Nc1cc(S)cc(/C=C/C2CCCC2)c1  0
CC(=O)Nc1cc(S)cc(/C=C\C2CCCC2)c1  4